Vibrations (computed, gas phase, harmonic)

C#CCCO[SiH2]C=C, C6H10OSi:

Frequencies (harmonic, cm-1): 28, 42, 62, 104, 130, 205, 242, 280, 339, 349, 480, 512, 645, 650, 657, 719, 782, 794, 834, 920, 962, 975, 992, 1026, 1039, 1078, 1091, 1142, 1240, 1300, 1311, 1325, 1428, 1442, 1488, 1526, 1636, 2178, 2225, 2280, 3017, 3061, 3063, 3110, 3122, 3135, 3210, 3464
Zero-point energy: 88.1 kcal/mol
Entropy at 298.15 K (vibrations below 60 cm^-1 counted as 60): 426.6 J/(mol K)
Rotational constants (GHz): 3.703, 0.672, 0.594

C#CCCO[SiH2]CC#N, C6H9NOSi:

Frequencies (harmonic, cm-1): 30, 47, 72, 101, 111, 171, 233, 262, 339, 360, 366, 462, 507, 553, 653, 663, 714, 733, 762, 849, 853, 903, 931, 955, 973, 1033, 1090, 1167, 1175, 1188, 1249, 1303, 1372, 1420, 1448, 1471, 1520, 2175, 2262, 2276, 2287, 3034, 3051, 3065, 3096, 3104, 3123, 3456
Zero-point energy: 84.3 kcal/mol
Entropy at 298.15 K (vibrations below 60 cm^-1 counted as 60): 437.3 J/(mol K)
Rotational constants (GHz): 2.258, 0.808, 0.637